Vibrations, computed (gas phase, harmonic)

**NCC(=C=O)CCc1ccccc1, C11H13NO**

Frequencies (harmonic, cm-1): 30, 59, 63, 81, 106, 142, 186, 235, 268, 319, 355, 412, 419, 464, 502, 545, 570, 628, 680, 713, 718, 765, 775, 862, 870, 902, 917, 950, 961, 989, 1006, 1019, 1020, 1050, 1098, 1105, 1150, 1161, 1174, 1199, 1209, 1234, 1250, 1327, 1345, 1359, 1369, 1371, 1386, 1431, 1487, 1490, 1491, 1497, 1534, 1632, 1653, 1666, 2161, 3031, 3036, 3043, 3073, 3086, 3095, 3162, 3172, 3186, 3195, 3208, 3494, 3573
Zero-point energy: 5.934 eV
Entropy at 298.15 K (vibrations below 60 cm^-1 counted as 60): 468.3 J/(mol K)
Rotational constants (GHz): 1.225, 0.568, 0.551

**FC(F)(F)c1ccc2c(Cl)c[nH]c2c1, C9H5ClF3N**

Frequencies (harmonic, cm-1): 13, 66, 126, 165, 193, 222, 280, 301, 365, 383, 419, 448, 461, 491, 550, 583, 598, 604, 674, 693, 768, 769, 801, 807, 835, 886, 931, 974, 1023, 1074, 1111, 1155, 1173, 1204, 1224, 1257, 1295, 1353, 1367, 1382, 1432, 1493, 1550, 1570, 1623, 1678, 3200, 3207, 3217, 3276, 3692
Zero-point energy: 3.407 eV
Entropy at 298.15 K (vibrations below 60 cm^-1 counted as 60): 441.0 J/(mol K)
Rotational constants (GHz): 1.631, 0.299, 0.264

**CC(C)(C)COC(=O)NCN, C7H16N2O2**

Frequencies (harmonic, cm-1): 45, 49, 61, 89, 109, 204, 221, 247, 267, 277, 284, 315, 359, 379, 382, 411, 437, 449, 510, 611, 696, 762, 790, 855, 875, 931, 947, 956, 959, 964, 996, 1020, 1059, 1090, 1132, 1151, 1238, 1258, 1263, 1292, 1310, 1348, 1400, 1404, 1405, 1406, 1420, 1434, 1485, 1488, 1490, 1494, 1495, 1512, 1515, 1527, 1541, 1669, 1780, 3025, 3028, 3033, 3062, 3090, 3100, 3102, 3106, 3109, 3117, 3118, 3128, 3144, 3512, 3602, 3656
Zero-point energy: 6.509 eV
Entropy at 298.15 K (vibrations below 60 cm^-1 counted as 60): 473.4 J/(mol K)
Rotational constants (GHz): 2.773, 0.494, 0.480

**CC(=O)C/C=C/C=C\[N+](=O)[O-], C7H9NO3**

Frequencies (harmonic, cm-1): 27, 33, 41, 88, 108, 123, 161, 236, 288, 307, 408, 426, 464, 473, 597, 644, 693, 786, 800, 828, 849, 887, 940, 966, 976, 1022, 1042, 1105, 1143, 1186, 1214, 1258, 1298, 1330, 1360, 1380, 1400, 1417, 1451, 1474, 1486, 1577, 1660, 1699, 1779, 3013, 3045, 3082, 3115, 3160, 3166, 3169, 3231, 3259
Zero-point energy: 4.195 eV
Entropy at 298.15 K (vibrations below 60 cm^-1 counted as 60): 456.2 J/(mol K)
Rotational constants (GHz): 3.592, 0.349, 0.330

**CC(=O)C/C=C\C=C\[N+](=O)[O-], C7H9NO3**

Frequencies (harmonic, cm-1): 16, 37, 51, 81, 114, 139, 169, 206, 235, 347, 394, 430, 465, 496, 597, 642, 691, 751, 765, 844, 867, 874, 954, 976, 993, 1017, 1036, 1054, 1158, 1192, 1222, 1244, 1277, 1314, 1352, 1385, 1400, 1436, 1455, 1474, 1486, 1579, 1657, 1700, 1783, 3012, 3045, 3090, 3115, 3167, 3169, 3195, 3205, 3251
Zero-point energy: 4.191 eV
Entropy at 298.15 K (vibrations below 60 cm^-1 counted as 60): 457.5 J/(mol K)
Rotational constants (GHz): 2.967, 0.360, 0.327

**CS(=O)(=O)C(F)(F)C[C@H]1[C@H]2CNC[C@@H]2[C@@H]2CCCN[C@H]2[C@@H]1SCCl, C15H25ClF2N2O2S2**

Frequencies (harmonic, cm-1): 15, 19, 32, 37, 58, 67, 79, 107, 123, 124, 146, 162, 173, 180, 201, 206, 219, 231, 237, 277, 289, 309, 318, 326, 338, 364, 373, 383, 412, 427, 458, 470, 484, 493, 520, 544, 553, 583, 596, 641, 670, 698, 740, 757, 762, 769, 813, 819, 829, 849, 850, 892, 909, 915, 932, 944, 966, 967, 977, 980, 992, 1021, 1043, 1064, 1087, 1096, 1104, 1105, 1120, 1134, 1143, 1152, 1169, 1178, 1182, 1197, 1198, 1201, 1206, 1229, 1232, 1247, 1255, 1265, 1278, 1291, 1306, 1308, 1318, 1332, 1338, 1346, 1351, 1360, 1362, 1371, 1380, 1383, 1393, 1395, 1399, 1410, 1412, 1422, 1425, 1447, 1448, 1457, 1466, 1478, 1485, 1492, 1495, 1510, 1528, 1534, 2902, 2935, 2997, 3000, 3014, 3027, 3035, 3037, 3042, 3064, 3067, 3068, 3069, 3073, 3081, 3085, 3086, 3090, 3101, 3115, 3170, 3172, 3190, 3520, 3579
Zero-point energy: 11.076 eV
Entropy at 298.15 K (vibrations below 60 cm^-1 counted as 60): 685.2 J/(mol K)
Rotational constants (GHz): 0.280, 0.137, 0.109